Computed isomers (isolated molecules, 298.15 K, ±0.01 eV):

C9H17N3:

| isomer | relative enthalpy (eV) |
| --- | --- |
| C1C[C@H]2[C@H]3NNC[C@H]3CC[C@H]2N1 | 0.000 |
| C1C[C@H]2[C@@H]3NNC[C@H]3CC[C@H]2N1 | 0.157 |
| C1C[C@H]2[C@H]3NNC[C@@H]3CC[C@@H]2N1 | 0.542 |
| C1C[C@H]2[C@H]3NNC[C@@H]3CC[C@H]2N1 | 0.117 |

C6H9ClO:

| isomer | relative enthalpy (eV) |
| --- | --- |
| C=C(C)[C@H](O)/C=C/Cl | 0.000 |
| C=CC/C=C/[C@H](O)Cl | 0.004 |
| C=C[C@H](O)/C=C/CCl | 0.134 |
| O[C@H](/C=C\Cl)C1CC1 | 0.365 |
| O[C@H](Cl)/C=C/C1CC1 | 0.251 |

C9H15N3S2:

| isomer | relative enthalpy (eV) |
| --- | --- |
| CS[C@H]1CNc2nc[nH]c2[C@@H](SC)C1 | 0.008 |
| CS[C@H]1CNc2nc[nH]c2[C@H](SC)C1 | 0.000 |